## Computed geometry (gas phase, Å, at the energy minimum)

### CO/C(COC(F)(F)F)=N\C[Si](C)(C)C, C8H16F3NO2Si

31
C8H16F3NO2Si
C 1.094 3.116 -0.106
O 0.438 1.879 -0.377
C -0.494 1.430 0.506
C -0.493 1.968 1.909
O 0.764 1.763 2.587
C 0.908 0.582 3.205
F 2.087 0.576 3.802
F -0.033 0.371 4.130
F 0.859 -0.455 2.363
N -1.360 0.561 0.194
C -1.391 0.049 -1.163
Si -0.392 -1.552 -1.314
C -0.968 -2.750 -0.007
C 1.425 -1.189 -1.097
C -0.707 -2.242 -3.022
H 1.778 3.270 -0.933
H 1.653 3.075 0.826
H 0.377 3.937 -0.079
H -1.304 1.492 2.449
H -0.630 3.046 1.927
H -1.022 0.772 -1.898
H -2.429 -0.187 -1.406
H -0.407 -3.685 -0.059
H -2.026 -2.986 -0.125
H -0.828 -2.325 0.987
H 2.011 -2.104 -1.200
H 1.776 -0.477 -1.845
H 1.630 -0.768 -0.113
H -0.148 -3.166 -3.175
H -0.402 -1.538 -3.798
H -1.765 -2.466 -3.169

Rotational constants (GHz): 0.777, 0.329, 0.281

### CO/C(COC(F)(F)F)=N/Cc1ccco1, C9H10F3NO3

26
C9H10F3NO3
C -2.859 -1.532 0.573
O -2.047 -1.212 -0.556
C -0.814 -0.767 -0.274
C -0.072 -0.472 -1.557
O -0.207 -1.523 -2.523
C 0.619 -2.560 -2.350
F 0.365 -3.454 -3.284
F 1.910 -2.208 -2.444
F 0.478 -3.142 -1.153
N -0.435 -0.596 0.922
C 0.907 -0.106 1.203
C 0.964 1.380 1.197
C 1.172 2.309 2.161
C 1.090 3.588 1.518
C 0.834 3.333 0.214
O 0.753 1.991 -0.006
H -3.797 -1.884 0.159
H -2.385 -2.305 1.172
H -3.013 -0.652 1.193
H -0.523 0.397 -2.025
H 0.977 -0.260 -1.377
H 1.655 -0.511 0.515
H 1.178 -0.439 2.202
H 1.358 2.107 3.201
H 1.203 4.558 1.967
H 0.690 3.960 -0.647

Rotational constants (GHz): 0.897, 0.297, 0.257